**Proton affinities, computed (gas phase, 298.15 K, from a machine-learned potential, ±2 kJ/mol)**

**COC1CC(=O)OC1=O**

{"ion_formed": "COC1CC(=[OH+])OC1=O", "atom": "O", "proton_affinity_kj_per_mol": 793.3}
{"ion_formed": "COC1CC(=O)OC1=[OH+]", "atom": "O", "proton_affinity_kj_per_mol": 789.0}
{"ion_formed": "C[OH+]C1CC(=O)OC1=O", "atom": "O", "proton_affinity_kj_per_mol": 746.9}

**NC1CC(=O)OC1=O**

{"ion_formed": "[NH3+]C1CC(=O)OC1=O", "atom": "N", "proton_affinity_kj_per_mol": 831.7}
{"ion_formed": "NC1CC(=O)OC1=[OH+]", "atom": "O", "proton_affinity_kj_per_mol": 798.8}
{"ion_formed": "NC1CC(=[OH+])OC1=O", "atom": "O", "proton_affinity_kj_per_mol": 791.9}